Electron affinities of radicals (computed, gas phase, 298.15 K, machine-learned potential, ±2 kJ/mol):

| radical | anion | electron affinity (kJ/mol) |
| --- | --- | --- |
| N#C[CH]c1ccco1 | N#C[CH-]c1ccco1 | 173 |
| C#Cc1cccnc1S([CH2])=O | C#Cc1cccnc1S([CH2-])=O | 191 |
| [C]#CCCCCC(F)(F)F | [C-]#CCCCCC(F)(F)F | 304 |
| [C]#Cc1cccnc1S(C)=O | [C-]#Cc1cccnc1S(C)=O | 375 |